**Proton affinities (calculated, isolated molecules, 298.15 K, ±0.02 eV)**

**Clc1ccc(C2=NNCC2)cc1**

ion formed: atom; proton affinity (eV)
- Clc1ccc(C2=[NH+]NCC2)cc1: N; 9.488
- Clc1ccc(C2=N[NH2+]CC2)cc1: N; 9.440

**CC(=O)NC1C=C1**

- CC(=[OH+])NC1C=C1: O; 9.451